Enthalpies of isomers (computed, gas phase, 298.15 K, ±1 kJ/mol)

C11H19N

isomer,enthalpy above the lowest of these (kJ/mol)
C1CC[C@H]2N[C@H]3CCC[C@@H]3[C@@H]2C1,72
C1CC[C@H]2N[C@H]3CCC[C@@H]3[C@H]2C1,48
C1CC[C@H]2N[C@H]3CCC[C@H]3[C@H]2C1,8
C1CC[C@H]2N[C@H]3CCC[C@H]3[C@@H]2C1,0

C11H7F3N2O2

isomer,enthalpy above the lowest of these (kJ/mol)
N#Cc1ccc(CC(=O)O/N=C\C(F)(F)F)cc1,8
N#Cc1ccc(CC(=O)O/N=C/C(F)(F)F)cc1,0

C9H8N2O

isomer,enthalpy above the lowest of these (kJ/mol)
N#C[C@H]1O[C@H]1c1ccc(N)cc1,1
N#C[C@H]1O[C@@H]1c1ccc(N)cc1,0

C10H12N6O6S

isomer,enthalpy above the lowest of these (kJ/mol)
COC(=O)OC(=O)[C@]1(CC(=O)c2nnsn2)NCN[C@@H]1C(N)=O,2
COC(=O)OC(=O)[C@]1(CC(=O)c2nnsn2)NCN[C@H]1C(N)=O,0